Conformers, calculated (gas phase, atoms numbered as in the SMILES, hydrogens last, machine-learned potential, ±0.004 eV)

O=C(O)[C@@H]1C=C[C@@H](c2ccc(Cl)cc2)C=C1

{"conformer": "1", "shape": "O1-C2-O3-H17 1°; O1-C2-C4-C5 5°; C6-C7-C8-C9 -118°", "delta_e_ev": 0.000}
{"conformer": "2", "shape": "O1-C2-O3-H17 -180°; O1-C2-C4-C5 -118°; C6-C7-C8-C9 -118°", "delta_e_ev": 0.135}
{"conformer": "3", "shape": "O1-C2-O3-H17 -178°; O1-C2-C4-C5 15°; C6-C7-C8-C9 -119°", "delta_e_ev": 0.245}

OCC/C(Cc1cccs1)=N\O

{"conformer": "1", "shape": "H13-O1-C2-C3 1°; O1-C2-C3-C4 64°; C2-C3-C4-C5 91°; C3-C4-C5-C6 65°; C4-C5-C6-C7 -120°; hydrogen bond O1-H···O12 1.99 Å", "delta_e_ev": 0.000}
{"conformer": "2", "shape": "H13-O1-C2-C3 27°; O1-C2-C3-C4 -76°; C2-C3-C4-C5 -97°; C3-C4-C5-C6 62°; C4-C5-C6-C7 75°; hydrogen bond O1-H···O12 1.96 Å", "delta_e_ev": 0.009}
{"conformer": "3", "shape": "H13-O1-C2-C3 176°; O1-C2-C3-C4 -63°; C2-C3-C4-C5 97°; C3-C4-C5-C6 65°; C4-C5-C6-C7 62°", "delta_e_ev": 0.018}
{"conformer": "4", "shape": "H13-O1-C2-C3 68°; O1-C2-C3-C4 -178°; C2-C3-C4-C5 -99°; C3-C4-C5-C6 59°; C4-C5-C6-C7 -103°", "delta_e_ev": 0.018}
{"conformer": "5", "shape": "H13-O1-C2-C3 66°; O1-C2-C3-C4 177°; C2-C3-C4-C5 -95°; C3-C4-C5-C6 -62°; C4-C5-C6-C7 115°", "delta_e_ev": 0.043}

NC(=O)Cc1cnncc1NS(=O)(=O)[C@H]1C[C@@H]2CCC[C@@H]21

{"conformer": "1", "shape": "H22-N1-C2-O3 2°; N1-C2-C4-C5 107°; C2-C4-C5-C6 -111°; C9-C10-N11-S12 9°; C10-N11-S12-O13 -179°; hydrogen bond N11-H···O3 1.86 Å", "delta_e_ev": 0.000}
{"conformer": "2", "shape": "H22-N1-C2-O3 179°; N1-C2-C4-C5 107°; C2-C4-C5-C6 -110°; C9-C10-N11-S12 8°; C10-N11-S12-O13 -178°; hydrogen bond N11-H···O3 1.87 Å", "delta_e_ev": 0.124}
{"conformer": "3", "shape": "H22-N1-C2-O3 -176°; N1-C2-C4-C5 141°; C2-C4-C5-C6 -112°; C9-C10-N11-S12 -98°; C10-N11-S12-O13 -19°; hydrogen bond N11-H···O3 1.96 Å", "delta_e_ev": 0.199}
{"conformer": "4", "shape": "H22-N1-C2-O3 -179°; N1-C2-C4-C5 132°; C2-C4-C5-C6 -111°; C9-C10-N11-S12 -92°; C10-N11-S12-O13 -28°; hydrogen bond N11-H···O3 1.92 Å", "delta_e_ev": 0.214}

CC(=O)OCNC(=O)OCO

{"conformer": "1", "shape": "C1-C2-O4-C5 -179°; C2-O4-C5-N6 -69°; O4-C5-N6-C7 -88°; C5-N6-C7-O8 -11°; N6-C7-O9-C10 176°; hydrogen bond O11-H···O8 2.18 Å", "delta_e_ev": 0.000}
{"conformer": "2", "shape": "C1-C2-O4-C5 -180°; C2-O4-C5-N6 -70°; O4-C5-N6-C7 -89°; C5-N6-C7-O8 -7°; N6-C7-O9-C10 -180°; hydrogen bond O11-H···O8 2.18 Å", "delta_e_ev": 0.005}
{"conformer": "3", "shape": "C1-C2-O4-C5 -179°; C2-O4-C5-N6 179°; O4-C5-N6-C7 -78°; C5-N6-C7-O8 168°; N6-C7-O9-C10 -180°; hydrogen bond O11-H···O8 2.19 Å", "delta_e_ev": 0.155}
{"conformer": "4", "shape": "C1-C2-O4-C5 -180°; C2-O4-C5-N6 69°; O4-C5-N6-C7 87°; C5-N6-C7-O8 11°; N6-C7-O9-C10 -177°", "delta_e_ev": 0.186}
{"conformer": "5", "shape": "C1-C2-O4-C5 -179°; C2-O4-C5-N6 70°; O4-C5-N6-C7 76°; C5-N6-C7-O8 -165°; N6-C7-O9-C10 -174°", "delta_e_ev": 0.212}